## Calculated conformers (isolated molecules, atoms numbered as in the SMILES, hydrogens last, machine-learned potential, ±0.1 kcal/mol)

### O=C(/C=C/OC(F)(F)F)Cc1ccncc1

| conformer | shape | relative energy (kcal/mol) |
| --- | --- | --- |
| 1 | O1-C2-C3-C4 1°; C3-C4-O5-C6 179°; C4-O5-C6-F7 -180°; O1-C2-C10-C11 111°; C2-C10-C11-C12 -63° | 0.00 |
| 2 | O1-C2-C3-C4 -177°; C3-C4-O5-C6 -178°; C4-O5-C6-F7 60°; O1-C2-C10-C11 103°; C2-C10-C11-C12 -50° | 0.34 |
| 3 | O1-C2-C3-C4 176°; C3-C4-O5-C6 179°; C4-O5-C6-F7 60°; O1-C2-C10-C11 -105°; C2-C10-C11-C12 48° | 0.35 |
| 4 | O1-C2-C3-C4 1°; C3-C4-O5-C6 -1°; C4-O5-C6-F7 -180°; O1-C2-C10-C11 113°; C2-C10-C11-C12 114° | 0.83 |

### CN1CCCc2c[nH]c(NCc3ccccn3)c21

| conformer | shape | relative energy (kcal/mol) |
| --- | --- | --- |
| 1 | N8-C9-N10-C11 87°; C9-N10-C11-C12 -59°; N10-C11-C12-C13 122° | 0.00 |
| 2 | N8-C9-N10-C11 73°; C9-N10-C11-C12 61°; N10-C11-C12-C13 -86° | 1.33 |
| 3 | N8-C9-N10-C11 92°; C9-N10-C11-C12 -169°; N10-C11-C12-C13 -132° | 1.84 |
| 4 | N8-C9-N10-C11 -74°; C9-N10-C11-C12 101°; N10-C11-C12-C13 131°; hydrogen bond N8-H···N17 2.15 Å | 2.13 |
| 5 | N8-C9-N10-C11 -124°; C9-N10-C11-C12 170°; N10-C11-C12-C13 144° | 2.53 |

### C[Si](C)(C)c1cnc[nH]1

| conformer | shape | relative energy (kcal/mol) |
| --- | --- | --- |
| 1 | C1-Si2-C5-C6 0° | 0.00 |
| 2 | C1-Si2-C5-C6 -180° | 0.36 |

### C=Cc1ccc(-c2ccccc2)o1

| conformer | shape | relative energy (kcal/mol) |
| --- | --- | --- |
| 1 | C1-C2-C3-C4 179°; C5-C6-C7-C8 -180° | 0.00 |
| 2 | C1-C2-C3-C4 0°; C5-C6-C7-C8 0° | 1.38 |

### CC(=O)N[C@@H]1CC[C@@H]([N+](=O)[O-])C1

| conformer | shape | relative energy (kcal/mol) |
| --- | --- | --- |
| 1 | C1-C2-N4-C5 178°; C2-N4-C5-C6 58°; C7-C8-N9-O10 -91° | 0.00 |
| 2 | C1-C2-N4-C5 -178°; C2-N4-C5-C6 64°; C7-C8-N9-O10 -120° | 1.34 |
| 3 | C1-C2-N4-C5 178°; C2-N4-C5-C6 61°; C7-C8-N9-O10 -113° | 1.56 |
| 4 | C1-C2-N4-C5 173°; C2-N4-C5-C6 -173°; C7-C8-N9-O10 -133° | 1.68 |
| 5 | C1-C2-N4-C5 172°; C2-N4-C5-C6 -172°; C7-C8-N9-O10 -129° | 1.69 |

### CC(=O)N[C@@H]1CC[C@H]([N+](=O)[O-])C1

| conformer | shape | relative energy (kcal/mol) |
| --- | --- | --- |
| 1 | C1-C2-N4-C5 178°; C2-N4-C5-C6 -78°; C7-C8-N9-O10 -74°; hydrogen bond N4-H···O10 2.15 Å | 0.00 |
| 2 | C1-C2-N4-C5 179°; C2-N4-C5-C6 -114°; C7-C8-N9-O10 88° | 0.98 |
| 3 | C1-C2-N4-C5 -177°; C2-N4-C5-C6 -129°; C7-C8-N9-O10 -89° | 1.03 |
| 4 | C1-C2-N4-C5 -176°; C2-N4-C5-C6 -166°; C7-C8-N9-O10 -18° | 1.37 |
| 5 | C1-C2-N4-C5 -170°; C2-N4-C5-C6 -159°; C7-C8-N9-O10 151°; hydrogen bond N4-H···O11 2.23 Å | 1.91 |